**Calculated bonds broken and formed (gas phase, 298.15 K, bond dissociation enthalpies in kJ/mol, ±1.9 kJ/mol)**

CC#CC(C)=NO + F → CF + C#CC(C)=NO: ΔH 81 kJ/mol
  broken: C-C in CC#CC(C)=NO 524, F-H in F 570
  formed: C-F in CF 461, C-H in C#CC(C)=NO 552